Reaction thermochemistry (calculated, isolated molecules, 298.15 K, ±2 to 5 kJ/mol)

| reaction | type | heat of reaction (kJ/mol) | Gibbs energy of reaction (kJ/mol) |
| --- | --- | --- | --- |
| O=C(O)CC1C=C1 -> CC1C=C1 + O=C=O | loss of carbon dioxide | -28 | -70 |
| CC(=O)c1cn[nH]c1 + NO -> CC(=NO)c1cn[nH]c1 + O | oxime formation | -45 | -36 |
| CCOc1cc(N(C(=O)c2ccnnn2)C(CCCN)=NO)c[nH]1 + ClCl -> CCOc1cc(N(C(=O)c2cc(Cl)nnn2)C(CCCN)=NO)c[nH]1 + Cl | chlorination of the aromatic ring | -120 | -119 |
| CC(=O)N(C)COc1ccccc1 + O[N+](=O)[O-] -> CC(=O)N(C)COc1cccc([N+](=O)[O-])c1 + O | nitration of the aromatic ring with nitric acid | -123 | -120 |
| NS(=O)(=O)c1ncc(C=O)cc1C(=O)O + O -> NS(=O)(=O)c1ncc(C(O)O)cc1C(=O)O | hydration of the carbonyl group | -23 | 24 |
| N#CCCCC(Br)C#N + C -> CCCCC#N + N#CCBr | exchange of groups with methane | 21 | 10 |